Calculated molecules in contact (isolated molecules, best geometry found, against the relaxed molecules far apart, ±0.004 eV)

pair: binding energy (eV), closest contact
COC with BrBr: 0.262, O···Br 2.61 Å
CO[SiH2]CCl with CC=O: 0.178, H···O 2.46 Å
C=C(S)[C@@H]1CO1 with c1ccoc1: 0.138, H···C 2.71 Å
C#C/C=C/CS with O: 0.199, H···O 2.48 Å

11
COC and BrBr, binding energy 0.262 eV
C 0.234 1.268 0.530
O -0.514 0.076 0.394
C 0.199 -1.041 0.888
H -0.367 2.076 0.123
H 0.451 1.466 1.582
H 1.175 1.202 -0.023
H -0.428 -1.915 0.742
H 0.416 -0.917 1.951
H 1.139 -1.173 0.344
Br -0.989 -0.331 -2.142
Br -1.316 -0.712 -4.389

19
CO[SiH2]CCl and CC=O, binding energy 0.178 eV
C -2.128 -0.068 0.165
O -0.815 -0.056 0.715
Si -0.138 1.307 1.299
C 1.447 0.801 2.147
Cl 2.631 0.166 0.960
H -2.838 0.401 0.848
H -2.148 0.444 -0.797
H -2.416 -1.105 0.016
H -1.029 1.938 2.300
H 0.161 2.279 0.229
H 1.917 1.646 2.647
H 1.279 0.016 2.881
C 0.670 -1.744 -1.799
C 0.455 -0.291 -2.079
O -0.525 0.160 -2.628
H 0.759 -1.879 -0.721
H 1.611 -2.066 -2.247
H -0.154 -2.334 -2.190
H 1.261 0.383 -1.744

21
C=C(S)[C@@H]1CO1 and c1ccoc1, binding energy 0.138 eV
C -1.280 0.426 -3.029
C -0.583 -0.008 -1.978
S 0.741 -1.174 -2.037
C -0.857 0.452 -0.591
C -2.067 0.016 0.113
O -1.955 1.338 -0.425
H -1.080 0.077 -4.031
H -2.066 1.150 -2.873
H 0.689 -1.379 -3.358
H 0.015 0.700 0.005
H -2.760 -0.626 -0.416
H -2.062 -0.041 1.193
C 2.097 -0.698 1.379
C 2.130 0.672 1.796
C 1.005 0.869 2.526
O 0.274 -0.276 2.598
C 0.956 -1.218 1.891
H 2.817 -1.217 0.773
H 2.885 1.406 1.580
H 0.597 1.719 3.040
H 0.502 -2.190 1.844